## Computed tautomers (isolated molecules, 298.15 K, from a machine-learned potential, ±0.6 kcal/mol)

tautomer A: tautomer B; ΔH (A to B) (kcal/mol); ΔG (A to B) (kcal/mol); B at equilibrium (%)
C#Cc1cc2cccc(C=O)c2[nH]1: C#CC1=Cc2cccc(=CO)c2=N1; 22.1; 22.4; <1
C#Cc1cc2cccc(C=O)c2[nH]1: C#CC1=CC2=CC=CC(C=O)C2=N1; 43.4; 42.3; <1